## Bond dissociation enthalpies, calculated (gas phase, 298.15 K, from a machine-learned potential, ±0.4 kcal/mol)

### Oc1cc(S)ccn1

bond	radicals formed	bond dissociation enthalpy (kcal/mol)
C-O	hydroxyl radical, [OH] + Sc1c[c]ncc1	115.1
C-S	Oc1c[c]ccn1 + sulfanyl radical, [SH]	88.3
O-H	[O]c1cc(S)ccn1 + hydrogen atom, [H]	97.9
C-H	Oc1[c]c(S)ccn1 + hydrogen atom, [H]	115.0
S-H	Oc1cc([S])ccn1 + hydrogen atom, [H]	84.6
C-H	Oc1cc(S)[c]cn1 + hydrogen atom, [H]	115.1
C-H	Oc1cc(S)c[c]n1 + hydrogen atom, [H]	108.6

### C#CCPC

bond	radicals formed	bond dissociation enthalpy (kcal/mol)
C-C	[C]#C + [CH2]PC	121.1
C-P	C#C[CH2] + C[PH]	61.8
C-P	C#CC[PH] + methyl radical, [CH3]	74.6
C-H	[C]#CCPC + hydrogen atom, [H]	132.2
C-H	C#C[CH]PC + hydrogen atom, [H]	86.7
P-H	C#CC[P]C + hydrogen atom, [H]	81.0
C-H	C#CCP[CH2] + hydrogen atom, [H]	98.8

### C#CCPC(C)C

bond	radicals formed	bond dissociation enthalpy (kcal/mol)
C-C	[C]#C + [CH2]PC(C)C	121.3
C-P	C#C[CH2] + CC(C)[PH]	62.3
C-P	C#CC[PH] + isopropyl radical, C[CH]C	71.1
C-C	C#CCP[CH]C + methyl radical, [CH3]	86.0
C-H	[C]#CCPC(C)C + hydrogen atom, [H]	132.1
C-H	C#C[CH]PC(C)C + hydrogen atom, [H]	86.5
P-H	C#CC[P]C(C)C + hydrogen atom, [H]	81.6
C-H	C#CCP[C](C)C + hydrogen atom, [H]	94.3
C-H	C#CCPC([CH2])C + hydrogen atom, [H]	100.0

### C#CCPC=C

bond	radicals formed	bond dissociation enthalpy (kcal/mol)
C-C	[C]#C + [CH2]PC=C	121.2
C-P	C#C[CH2] + C=C[PH]	56.9
C-P	C#CC[PH] + vinyl radical, [CH]=C	83.8
C-H	[C]#CCPC=C + hydrogen atom, [H]	132.3
C-H	C#C[CH]PC=C + hydrogen atom, [H]	87.1
P-H	C#CC[P]C=C + hydrogen atom, [H]	77.0
C-H	C#CCP[C]=C + hydrogen atom, [H]	103.6
C-H	[CH]=CPCC#C + hydrogen atom, [H]	109.4

### C#CCPCCO

bond	radicals formed	bond dissociation enthalpy (kcal/mol)
C-C	[C]#C + [CH2]PCCO	121.7
C-P	C#C[CH2] + OCC[PH]	63.0
C-P	C#CC[PH] + [CH2]CO	74.5
C-C	C#CCP[CH2] + [CH2]O	83.7
C-O	C#CCPC[CH2] + hydroxyl radical, [OH]	93.6
C-H	[C]#CCPCCO + hydrogen atom, [H]	132.0
C-H	C#C[CH]PCCO + hydrogen atom, [H]	87.7
P-H	C#CC[P]CCO + hydrogen atom, [H]	81.5
C-H	C#CCP[CH]CO + hydrogen atom, [H]	96.2
C-H	C#CCPC[CH]O + hydrogen atom, [H]	93.1
O-H	C#CCPCC[O] + hydrogen atom, [H]	105.8

### C#CCPCCl

bond	radicals formed	bond dissociation enthalpy (kcal/mol)
C-C	[C]#C + [CH2]PCCl	121.9
C-P	C#C[CH2] + [PH]CCl	63.1
C-P	C#CC[PH] + [CH2]Cl	71.1
C-Cl	C#CCP[CH2] + chlorine atom, [Cl]	79.7
C-H	[C]#CCPCCl + hydrogen atom, [H]	132.9
C-H	C#C[CH]PCCl + hydrogen atom, [H]	87.6
P-H	C#CC[P]CCl + hydrogen atom, [H]	81.2
C-H	C#CCP[CH]Cl + hydrogen atom, [H]	95.2

### C#CCPCSC

bond	radicals formed	bond dissociation enthalpy (kcal/mol)
C-C	[C]#C + [CH2]PCSC	121.8
C-P	C#C[CH2] + CSC[PH]	62.9
C-P	C#CC[PH] + [CH2]SC	66.6
C-S	C#CCP[CH2] + C[S]	70.0
C-S	C#CCPC[S] + methyl radical, [CH3]	72.4
C-H	[C]#CCPCSC + hydrogen atom, [H]	132.5
C-H	C#C[CH]PCSC + hydrogen atom, [H]	87.8
P-H	C#CC[P]CSC + hydrogen atom, [H]	81.0
C-H	C#CCP[CH]SC + hydrogen atom, [H]	89.9
C-H	C#CCPCS[CH2] + hydrogen atom, [H]	94.0

### C#CPCC1CC1

bond	radicals formed	bond dissociation enthalpy (kcal/mol)
C-P	[C]#C + [PH]CC1CC1	110.3
C-P	C#C[PH] + [CH2]C1CC1	65.7
C-C	C#CP[CH2] + [CH]1CC1	95.8
C-H	[C]#CPCC1CC1 + hydrogen atom, [H]	126.3
P-H	C#C[P]CC1CC1 + hydrogen atom, [H]	77.1
C-H	C#CP[CH]C1CC1 + hydrogen atom, [H]	95.5
C-H	C#CPC[C]1CC1 + hydrogen atom, [H]	106.1
C-H	C#CPCC1[CH]C1 + hydrogen atom, [H]	108.5